Isomers (calculated, isolated molecules, 298.15 K)

C5H11NOS (±0.8 kJ/mol):

| isomer | ΔH relative to the lowest isomer listed (kJ/mol) |
| --- | --- |
| C/N=C(/CS)CCO | 11 |
| C/N=C(\CS)CCO | 0 |

C7H12O2S (±0.8 kJ/mol):

| isomer | ΔH relative to the lowest isomer listed (kJ/mol) |
| --- | --- |
| C=C(C)/C=C(/C)S(C)(=O)=O | 16 |
| C=C(C)/C=C(\C)S(C)(=O)=O | 0 |

C5H10N2O3S2 (±2 kJ/mol):

| isomer | ΔH relative to the lowest isomer listed (kJ/mol) |
| --- | --- |
| C[S@@](=O)C[C@](N)(C#N)S(C)(=O)=O | 156 |
| NS(=O)(=O)[C@@]12OC[C@@H]1CNCS2 | 150 |
| NS(=O)(=O)CC(=O)[C@@H]1NCCS1 | 51 |
| CC(=O)CNC(=S)NS(C)(=O)=O | 0 |

C11H14O2 (±1 kJ/mol):

| isomer | ΔH relative to the lowest isomer listed (kJ/mol) |
| --- | --- |
| C=C(C)[C@H]1C=C[C@H](OC(C)=O)C=C1 | 0 |
| C=C(C)[C@H]1C=C[C@@H](OC(C)=O)C=C1 | 0 |

C11H12 (±0.9 kJ/mol):

| isomer | ΔH relative to the lowest isomer listed (kJ/mol) |
| --- | --- |
| CC#C/C=C/[C@@H]1C[C@@H]1C#CC | 8 |
| CC#C/C=C\[C@@H]1C[C@H]1C#CC | 7 |
| CC#C/C=C/[C@@H]1C[C@H]1C#CC | 6 |
| CC#C/C=C\[C@@H]1C[C@@H]1C#CC | 0 |

C4H8BFO2 (±0.8 kJ/mol):

| isomer | ΔH relative to the lowest isomer listed (kJ/mol) |
| --- | --- |
| C/C(=C\CF)B(O)O | 7 |
| C/C(=C/CF)B(O)O | 0 |

C9H4BrNO (±2 kJ/mol):

| isomer | ΔH relative to the lowest isomer listed (kJ/mol) |
| --- | --- |
| N#Cc1cc2ccc(Br)cc2o1 | 3 |
| N#Cc1ccc2cc(Br)oc2c1 | 0 |

C11H16O (±0.9 kJ/mol):

| isomer | ΔH relative to the lowest isomer listed (kJ/mol) |
| --- | --- |
| C=CC[C@@H]1CC[C@H](C(=C)C)C1=O | 0 |
| C=CC[C@@H]1CC[C@@H](C(=C)C)C1=O | 0 |